Molecules relaxed and distorted: calculated positions (Å); atoms in the order of the SMILES, hydrogens last

# [SiH3][C@@H]1CCC=C[C@@H]1Oc1ccccc1

6.31 eV higher:
atom x y z
Si1 -1.93 -0.28 -2.21
C2 -1.42 1.15 -1.06
C3 -0.39 2.27 -1.68
C4 -0.29 3.26 -0.75
C5 0.13 2.81 0.65
C6 -0.08 1.53 1.08
C7 -0.70 0.53 0.09
O8 0.09 -0.33 -0.22
C9 0.75 -1.28 0.52
C10 0.22 -1.52 1.85
C11 0.87 -2.60 2.52
C12 1.81 -3.40 1.97
C13 2.25 -3.12 0.74
C14 1.78 -2.23 0.03
H15 -2.64 -1.46 -1.65
H16 -0.72 -0.63 -3.11
H17 -2.94 0.30 -3.20
H18 -2.34 1.61 -0.82
H19 0.51 1.73 -1.92
H20 -0.95 2.55 -2.62
H21 0.55 4.09 -1.29
H22 -1.04 3.95 -0.49
H23 0.66 3.25 1.18
H24 0.38 1.22 2.07
H25 -1.41 0.03 0.78
H26 -0.58 -0.96 2.22
H27 0.43 -2.68 3.51
H28 2.27 -4.16 2.66
H29 3.05 -3.84 0.29
H30 1.82 -2.09 -1.07

Relaxed:
atom x y z
Si1 -1.94 -0.17 -2.31
C2 -1.42 1.15 -1.07
C3 -0.50 2.20 -1.71
C4 -0.22 3.33 -0.72
C5 0.17 2.80 0.62
C6 -0.05 1.54 1.01
C7 -0.76 0.53 0.15
O8 0.16 -0.45 -0.36
C9 0.67 -1.39 0.49
C10 0.26 -1.57 1.81
C11 0.85 -2.58 2.58
C12 1.84 -3.40 2.05
C13 2.24 -3.20 0.73
C14 1.66 -2.21 -0.05
H15 -2.54 -1.32 -1.60
H16 -0.80 -0.62 -3.13
H17 -2.95 0.42 -3.21
H18 -2.33 1.65 -0.73
H19 0.44 1.72 -1.99
H20 -0.95 2.60 -2.62
H21 0.58 3.98 -1.10
H22 -1.10 3.97 -0.62
H23 0.65 3.48 1.31
H24 0.29 1.22 1.99
H25 -1.52 0.01 0.74
H26 -0.50 -0.95 2.26
H27 0.53 -2.71 3.60
H28 2.29 -4.17 2.65
H29 3.00 -3.83 0.30
H30 1.96 -2.05 -1.07

# N#C/C=C/C=C/C=C/B(O)O

Relaxed:
atom x y z
N1 -5.54 2.25 -1.86
C2 -4.63 1.99 -1.20
C3 -3.51 1.67 -0.37
C4 -2.45 1.00 -0.84
C5 -1.30 0.66 -0.03
C6 -0.24 -0.02 -0.50
C7 0.91 -0.36 0.31
C8 1.97 -1.05 -0.15
B9 3.19 -1.41 0.74
O10 3.19 -0.97 2.03
O11 4.20 -2.13 0.17
H12 -3.56 2.00 0.66
H13 -2.43 0.68 -1.88
H14 -1.31 0.98 1.01
H15 -0.24 -0.34 -1.53
H16 0.90 -0.03 1.34
H17 1.96 -1.37 -1.19
H18 3.96 -1.21 2.55
H19 4.94 -2.33 0.75

8.73 eV higher:
atom x y z
N1 -5.71 2.34 -1.81
C2 -4.72 2.00 -1.38
C3 -3.64 1.78 -0.47
C4 -2.37 1.02 -0.79
C5 -1.18 0.80 0.03
C6 -0.14 -0.13 -0.51
C7 1.02 -0.28 0.48
C8 2.13 -1.12 -0.16
B9 3.17 -1.52 0.49
O10 3.24 -0.94 2.16
O11 4.47 -2.10 0.25
H12 -3.41 2.08 0.65
H13 -2.49 0.64 -1.89
H14 -1.30 1.06 0.94
H15 -0.23 -0.34 -1.64
H16 1.05 -0.14 1.32
H17 1.89 -1.43 -1.29
H18 4.09 -1.40 2.60
H19 5.09 -2.41 0.86

# C=C[C@@H](CCl)O/C=C/C(C)(C)C

1.35 eV higher:
atom x y z
C1 -1.54 -1.76 3.72
C2 -1.40 -2.40 2.54
C3 -1.12 -1.53 1.25
C4 -2.22 -1.78 0.07
Cl5 -1.91 -3.44 -0.53
O6 -1.04 -0.20 1.57
C7 -0.26 0.64 0.72
C8 0.38 0.31 -0.41
C9 1.21 1.28 -1.28
C10 1.15 2.71 -0.71
C11 0.54 1.25 -2.76
C12 2.59 0.77 -1.27
H13 -1.35 -0.64 3.78
H14 -1.79 -2.37 4.56
H15 -1.55 -3.39 2.38
H16 -0.19 -1.92 0.84
H17 -1.92 -1.09 -0.72
H18 -3.14 -1.62 0.54
H19 -0.34 1.60 1.16
H20 0.41 -0.76 -0.78
H21 0.18 3.02 -0.66
H22 1.71 3.42 -1.37
H23 1.56 2.72 0.29
H24 1.21 1.83 -3.29
H25 -0.52 1.66 -2.70
H26 0.55 0.23 -3.06
H27 3.09 0.80 -0.28
H28 3.28 1.31 -2.03
H29 2.65 -0.30 -1.62

Relaxed:
atom x y z
C1 -1.57 -1.77 3.69
C2 -1.41 -2.32 2.49
C3 -1.08 -1.56 1.25
C4 -2.13 -1.77 0.16
Cl5 -2.02 -3.42 -0.50
O6 -1.02 -0.18 1.55
C7 -0.30 0.62 0.71
C8 0.36 0.28 -0.40
C9 1.16 1.23 -1.26
C10 1.14 2.66 -0.72
C11 0.58 1.22 -2.67
C12 2.60 0.73 -1.31
H13 -1.45 -0.71 3.84
H14 -1.81 -2.38 4.55
H15 -1.53 -3.39 2.35
H16 -0.11 -1.90 0.87
H17 -1.98 -1.08 -0.66
H18 -3.13 -1.65 0.57
H19 -0.31 1.63 1.08
H20 0.34 -0.75 -0.76
H21 0.13 3.06 -0.69
H22 1.74 3.30 -1.37
H23 1.57 2.71 0.28
H24 1.18 1.84 -3.34
H25 -0.44 1.59 -2.68
H26 0.57 0.21 -3.08
H27 3.05 0.74 -0.31
H28 3.20 1.36 -1.97
H29 2.65 -0.29 -1.68

# C#C/C=C/C(=O)Cc1ccc(Cl)cc1

1.23 eV higher:
atom x y z
C1 -4.80 0.87 -0.94
C2 -3.68 1.16 -1.05
C3 -2.33 1.50 -1.31
C4 -1.28 1.34 -0.49
C5 0.13 1.75 -0.73
O6 0.33 2.29 -1.78
C7 1.15 1.53 0.29
C8 1.26 -0.01 0.55
C9 1.11 -0.66 1.79
C10 1.22 -1.99 1.80
C11 1.68 -2.74 0.72
Cl12 1.91 -4.42 0.87
C13 1.91 -2.12 -0.53
C14 1.82 -0.76 -0.60
H15 -5.83 0.53 -0.71
H16 -2.04 2.03 -2.19
H17 -1.43 0.83 0.50
H18 2.09 1.97 -0.01
H19 0.82 1.97 1.25
H20 0.82 -0.02 2.56
H21 1.03 -2.50 2.71
H22 2.30 -2.69 -1.26
H23 1.86 -0.28 -1.56

Relaxed:
atom x y z
C1 -4.79 0.83 -0.88
C2 -3.64 1.16 -1.05
C3 -2.30 1.55 -1.29
C4 -1.30 1.34 -0.41
C5 0.08 1.80 -0.73
O6 0.35 2.34 -1.79
C7 1.13 1.52 0.32
C8 1.33 0.04 0.48
C9 1.08 -0.60 1.69
C10 1.25 -1.98 1.83
C11 1.68 -2.71 0.73
Cl12 1.90 -4.42 0.89
C13 1.93 -2.10 -0.49
C14 1.76 -0.73 -0.60
H15 -5.80 0.54 -0.73
H16 -2.07 2.05 -2.22
H17 -1.48 0.84 0.53
H18 2.05 2.01 0.01
H19 0.81 1.96 1.27
H20 0.75 -0.03 2.55
H21 1.06 -2.47 2.77
H22 2.27 -2.69 -1.33
H23 1.95 -0.24 -1.55